**Deprotonation enthalpies of CCC(C#N)c1ccco1 (calculated, isolated molecules, 298.15 K, ±0.5 kcal/mol)**

ion formed: atom | deprotonation enthalpy (kcal/mol)
CC[C-](C#N)c1ccco1: C | 354.2